# Tautomers, computed (isolated molecules, 298.15 K, ±0.018 eV)

tautomer A	tautomer B	ΔH (A to B) (eV)	ΔG (A to B) (eV)
C#CCC(=O)OCC=O	C#CCC(=O)OC=CO	0.345	0.366
C#CCC(=O)OCC=O	C#CC=C(O)OC=CO	1.044	1.043
C#CCC(=O)OCC=O	C#CC=C(O)OCC=O	0.766	0.778
N#CC(N)C(=O)NCN	N#CC(=N)C(O)NCN	0.915	0.939
N#CC(N)C(=O)NCN	N#CC(N)=C(O)NCN	0.543	0.544
N#CC(N)C(=O)NCN	N#CC(N)C(O)=NCN	0.547	0.553
C#CC=CCC(=O)O	C#CC=CC=C(O)O	0.806	0.806
CC(=O)C=CON=O	C=C(O)C=CON=O	0.466	0.498
C=CC(N)C(=O)NCS	C=CC(=N)C(O)NCS	0.832	0.844
C=CC(N)C(=O)NCS	C=CC(N)C(O)=NCS	0.611	0.622
C=CC(N)C(=O)NCS	C=CC(N)=C(O)NCS	0.670	0.682
CC(=O)OCC(C)Cl	C=C(O)OCC(C)Cl	1.144	1.171
CC(=O)C(O)(C#N)Cc1ccc(C)cc1	C=C(O)C(O)(C#N)Cc1ccc(C)cc1	0.567	0.584
CS(=O)(=O)c1cc(O)cc(C2CC2)c1	CS(=O)(=O)C1=CC(C2CC2)=CC(=O)C1	0.765	0.731
CS(=O)(=O)c1cc(O)cc(C2CC2)c1	CS(=O)(=O)C1=CC(=O)CC(=C2CC2)C1	1.419	1.385
CS(=O)(=O)c1cc(O)cc(C2CC2)c1	CS(=O)(=O)C1=CC(=C2CC2)CC(O)=C1	1.558	1.516
CS(=O)(=O)c1cc(O)cc(C2CC2)c1	CS(=O)(=O)C1=CC(=C2CC2)C=C(O)C1	1.410	1.381